Computed reaction enthalpies from bond strengths (gas phase, 298.15 K, bond dissociation enthalpies in kJ/mol, ±2 kJ/mol):

CCC#CCCF + Br → FCCBr + C#CCC
Broken: C-C in CCC#CCCF 522.6, Br-H in Br 364.7
Formed: C-Br in FCCBr 292.8, C-H in C#CCC 557.3
ΔH = 887.3 - 850.1 = 37.2 kJ/mol

Cc1ccc(CC(N)(C#N)C(C)(C)C)cc1 + Cl → CCl + Cc1ccc(CC(N)(C#N)C(C)C)cc1
Broken: C-C in Cc1ccc(CC(N)(C#N)C(C)(C)C)cc1 361.3, Cl-H in Cl 431.1
Formed: C-Cl in CCl 349.7, C-H in Cc1ccc(CC(N)(C#N)C(C)C)cc1 407.6
ΔH = 792.4 - 757.3 = 35.1 kJ/mol